Conformers, computed (gas phase, atoms numbered as in the SMILES, hydrogens last, ±0.1 kcal/mol)

allylcyclopentane, C=CCC1CCCC1:

| conformer | shape | ΔE (kcal/mol) |
| --- | --- | --- |
| 1 | C1-C2-C3-C4 -118°; C2-C3-C4-C5 -179° | 0.00 |
| 2 | C1-C2-C3-C4 117°; C2-C3-C4-C5 -180° | 0.16 |
| 3 | C1-C2-C3-C4 -119°; C2-C3-C4-C5 68° | 0.31 |
| 4 | C1-C2-C3-C4 -115°; C2-C3-C4-C5 -59° | 0.95 |
| 5 | C1-C2-C3-C4 3°; C2-C3-C4-C5 64° | 3.05 |

CC#C[C@H]1CC[C@H](C(F)F)C1:

| conformer | shape | ΔE (kcal/mol) |
| --- | --- | --- |
| 1 | C6-C7-C8-F9 64° | 0.00 |
| 2 | C6-C7-C8-F9 65° | 0.14 |
| 3 | C6-C7-C8-F9 -64° | 1.72 |

CC#C[C@H]1CC[C@H](C)C1:

| conformer | shape | ΔE (kcal/mol) |
| --- | --- | --- |
| 1 | differs in other angles | 0.00 |
| 2 | differs in other angles | 0.03 |
| 3 | differs in other angles | 0.52 |

CC#C[C@H]1CC[C@@H](C)C1:

| conformer | shape | ΔE (kcal/mol) |
| --- | --- | --- |
| 1 | differs in other angles | 0.00 |
| 2 | differs in other angles | 0.63 |